Calculated geometry (isolated molecules, Å, at the energy minimum):

24
C7H7BN4O5
H -0.382 2.102 1.763
H 0.935 0.848 3.487
N -2.729 -0.151 -3.431
N -0.966 1.253 -0.651
H 1.009 2.062 0.673
C 0.522 1.554 1.502
C -1.568 -1.257 -1.505
C -0.585 0.133 -0.030
O -2.268 -0.877 -4.300
H -2.530 -4.634 -2.649
H 1.728 2.343 3.053
N -1.688 1.118 -1.758
N -0.868 -1.129 -0.393
C -2.252 -3.664 -2.317
O -3.746 0.513 -3.501
H 4.056 0.245 0.827
H 4.217 -0.558 3.020
O 3.244 0.714 1.022
C -1.966 -0.087 -2.181
O 3.400 -0.130 3.278
O 0.138 0.227 1.066
C 1.453 1.354 2.673
B 2.776 0.586 2.299
C -1.928 -2.565 -1.947

Structure: C#Cc1nc(OCCB(O)O)nnc1[N+](=O)[O-]

34
C14H12N2O6
C 1.596 -0.845 1.895
H -2.741 4.401 -2.619
O -0.305 -1.558 -1.066
C -2.666 1.679 0.128
H -2.704 2.026 2.833
C -3.735 2.298 2.606
C 5.647 -3.367 -1.429
C -0.697 -0.341 -0.660
H -1.694 2.180 -3.091
O 3.701 -3.399 0.366
C 0.644 -1.913 -0.138
O -3.791 3.264 1.572
C 2.333 -0.830 2.849
C -2.116 1.459 -1.128
H 6.205 -3.351 -2.357
N -0.148 0.116 0.414
H 2.986 -0.812 3.686
O 4.271 -3.246 -1.816
H 1.711 -3.387 0.607
H 5.807 -4.300 -0.898
N 1.177 -3.187 -0.240
C -2.718 3.640 -1.854
C -3.238 2.921 0.382
H -4.298 1.403 2.337
O 2.182 -3.178 -1.301
C -3.267 3.902 -0.612
H -3.721 4.856 -0.386
C -2.128 2.406 -2.129
H -4.190 2.764 3.473
H -2.618 0.906 0.876
O -1.593 0.206 -1.465
C 0.749 -0.902 0.761
C 3.426 -3.280 -0.800
H 5.931 -2.532 -0.794

Structure: C#Cc1nc(Oc2cccc(OC)c2)oc1NOC(=O)OC

23
C8H9N3OS2
N -0.505 1.616 2.562
C 0.140 -0.101 0.904
H -1.453 1.506 2.223
C 0.053 0.189 -1.504
H -0.084 -0.426 2.987
C -0.255 -1.165 -1.609
S 0.132 1.266 -2.897
C -0.166 -1.449 0.651
H 1.300 0.574 2.579
C 0.258 0.376 2.332
H -0.793 -2.688 -4.940
C -0.636 -2.247 -3.987
C -0.469 -1.766 -2.893
H -0.566 1.797 3.555
O 1.391 2.503 0.913
H 0.978 2.446 -0.996
H 0.415 0.307 -3.786
H 0.732 2.611 1.629
C 0.295 0.726 -0.221
H -0.659 -3.593 1.191
N 0.565 2.083 -0.147
S -0.333 -2.583 2.004
N -0.340 -1.982 -0.550

Structure: C#Cc1nc(S)c(CN)c(NO)c1S